## Isomers of C15H20FNO2S (computed, gas phase, 298.15 K, ±0.3 kcal/mol)

isomer: ΔH relative to the lowest isomer listed (kcal/mol)
CCO/C=C\[C@@H](C(=O)c1cscn1)C1(F)CCCCC1: 0.2
CCO/C=C/[C@@H](C(=O)c1cscn1)C1(F)CCCCC1: 0.0